# Computed geometry (gas phase, Å, at the energy minimum)

19
C6H9ClO3
C 0.59 -1.48 -0.31
H -2.81 2.32 -0.27
H 2.68 1.35 -0.48
C -1.67 0.57 0.08
Cl 0.97 -3.23 -0.29
H -1.28 -1.83 0.69
H 0.09 -1.51 1.78
C 1.87 -0.68 -0.18
H 2.22 -0.65 0.86
O -0.71 0.14 0.94
O -2.25 -0.16 -0.67
H 0.10 -1.28 -1.26
H -1.05 2.54 -0.33
C 1.79 0.73 -0.71
C -1.87 2.05 0.19
H -1.85 2.36 1.23
H 2.67 -1.17 -0.75
O 0.88 1.17 -1.36
C -0.38 -1.24 0.84
SMILES: CC(=O)OC[C@H](Cl)CC=O

23
C9H13F
C 0.07 0.33 -0.13
H 2.48 1.56 0.00
H -3.15 0.06 -1.47
H -2.24 1.59 -1.14
H -1.31 -1.30 -0.51
F 1.70 3.35 -0.47
C 1.40 -1.71 0.39
H 2.08 -1.66 -0.45
C -2.43 0.57 -0.86
C -1.30 -0.23 -0.30
H 1.73 0.21 1.25
C 0.89 -0.40 0.92
C 1.85 2.00 -0.77
C 1.05 -2.90 0.88
C 0.51 1.36 -0.86
H -2.15 1.06 1.28
H -0.15 1.78 -1.61
H 0.37 -2.98 1.72
H 1.44 -3.82 0.46
H -3.10 -0.48 1.00
H 0.26 -0.58 1.79
H 2.37 1.95 -1.73
C -2.40 0.25 0.61
SMILES: C=CC/C(=C\CF)C1CC1

41
C17H20F2OS
H 3.78 -0.15 -1.68
H -0.12 0.89 0.76
H 3.00 -1.98 1.29
F 3.85 0.68 1.51
F -4.69 2.95 -0.49
C 1.36 -0.63 1.11
O 0.20 -2.17 -0.31
C 1.29 1.05 -0.87
C -3.72 2.09 -0.84
H -0.37 -2.17 2.68
C -1.41 1.69 -1.33
H 1.45 1.53 1.20
H -3.55 -1.22 1.79
H -4.07 -2.86 1.11
H 2.84 2.42 -0.33
C -2.00 -2.59 1.36
H 2.80 2.03 -2.04
C 0.24 -1.58 0.75
C -1.71 0.34 -1.54
C -4.04 0.76 -1.03
H 1.16 0.15 -1.48
H -1.19 -0.75 2.10
S 0.21 2.35 -1.55
C 3.82 0.58 -0.87
C -0.85 -1.74 1.80
C 2.70 1.60 -1.04
H -3.24 -1.16 -1.53
C -2.43 2.58 -0.96
C -3.02 -0.11 -1.38
H 4.77 -0.76 0.48
C 2.69 -1.19 0.60
H -1.75 -3.57 0.97
H -5.06 0.43 -0.91
H 2.52 -1.67 -0.37
H -2.22 3.62 -0.77
H 1.41 -0.55 2.20
C -3.27 -2.21 1.42
C 0.95 0.77 0.60
H 4.77 1.10 -0.96
H -0.94 -0.36 -1.83
C 3.83 -0.21 0.43
SMILES: C=CCC(=O)[C@H]1C[C@H](F)CC[C@H](Sc2cccc(F)c2)C1

41
C17H20F2OS
C -0.04 2.86 2.28
C -1.05 1.59 -0.23
C 1.37 -2.08 1.03
H -0.18 -0.40 -0.28
S 0.71 -1.17 2.39
C -0.37 -1.82 -2.88
C -0.62 0.28 0.46
H 0.16 3.50 3.14
H 0.66 -1.69 -2.58
C 2.58 -1.68 0.44
H -1.06 1.11 3.08
C 0.72 -3.22 0.57
C 1.27 -3.97 -0.46
H 0.24 0.67 -2.33
H -0.70 -2.82 -3.12
C 2.46 -3.59 -1.07
H -2.03 3.70 2.35
H -0.16 2.17 -0.49
C -1.21 -0.78 -2.95
H 1.32 0.81 1.20
C -1.72 1.19 -1.53
C -1.30 3.36 1.60
O -2.91 1.28 -1.71
C -0.07 1.39 2.71
F -0.94 4.51 0.89
H -2.66 3.00 0.03
H -2.24 -0.93 -3.24
C -0.81 0.63 -2.62
H 0.62 1.27 3.55
H 0.76 -4.86 -0.81
H 3.12 -0.82 0.79
H -1.51 -0.22 0.84
H -0.21 -3.51 1.03
H -0.96 1.27 -3.50
H 0.79 3.02 1.59
H 2.90 -4.15 -1.87
C 3.08 -2.44 -0.60
F 4.23 -2.06 -1.18
H -2.63 1.74 1.22
C 0.37 0.45 1.60
C -1.99 2.41 0.65
SMILES: C=CCC(=O)[C@H]1C[C@H](F)CC[C@@H](Sc2cccc(F)c2)C1

26
C9H15NO
H 1.23 -1.60 -1.11
N 0.79 -1.78 -0.21
H 0.59 -0.94 1.67
H -2.32 -1.24 -2.76
H -2.96 1.86 0.94
H -2.14 -1.78 -1.07
H 1.16 -2.67 0.12
C 3.11 -0.91 2.28
C -1.33 2.00 -0.38
H -1.39 0.08 0.53
H -2.74 3.49 0.09
H 1.28 0.91 -0.66
C 2.61 -0.68 1.07
H 4.18 -0.88 2.47
C -0.79 0.61 -0.22
H -3.09 -0.34 -1.42
H 3.27 -0.47 0.24
O -0.18 0.08 -2.47
C -2.40 2.48 0.25
C -2.22 -0.92 -1.73
H -0.78 2.63 -1.08
C 0.67 0.62 0.20
C 1.14 -0.72 0.74
C -0.98 -0.09 -1.57
H 2.47 -1.13 3.12
H 0.83 1.38 0.97
SMILES: C=C[C@H](N)C[C@@H](C=C)C(C)=O